## Conformers, computed (gas phase, atoms numbered as in the SMILES, hydrogens last, from a machine-learned potential, ±0.4 kJ/mol)

### C[Si](C)(CCCO)c1cc(/C=N\O)cc(S(N)(=O)=O)c1

conformer: shape | energy above the lowest (kJ/mol)
1: C1-Si2-C4-C5 40°; Si2-C4-C5-C6 71°; C4-C5-C6-O7 62°; C5-C6-O7-H33 -165°; C1-Si2-C8-C9 49°; hydrogen bond O7-H···O18 2.07 Å | 0.00
2: C1-Si2-C4-C5 172°; Si2-C4-C5-C6 72°; C4-C5-C6-O7 59°; C5-C6-O7-H33 -165°; C1-Si2-C8-C9 -91°; hydrogen bond O7-H···O19 2.08 Å | 7.02
3: C1-Si2-C4-C5 -49°; Si2-C4-C5-C6 -72°; C4-C5-C6-O7 -63°; C5-C6-O7-H33 108°; C1-Si2-C8-C9 165°; hydrogen bond O7-H···O13 2.11 Å | 7.44
4: C1-Si2-C4-C5 -177°; Si2-C4-C5-C6 -175°; C4-C5-C6-O7 -62°; C5-C6-O7-H33 65°; C1-Si2-C8-C9 -166° | 15.60

### CC(C)(C)c1c(CO)noc1/C=N\c1ccccn1

1: C1-C2-C5-C6 -172°; C5-C6-C7-O8 -169°; C6-C7-O8-H31 -17°; O10-C11-C12-N13 -53°; C12-N13-C14-C15 132°; hydrogen bond O8-H···N9 2.08 Å | 0.00
2: C1-C2-C5-C6 -137°; C5-C6-C7-O8 -64°; C6-C7-O8-H31 -64°; O10-C11-C12-N13 39°; C12-N13-C14-C15 -132° | 1.02
3: C1-C2-C5-C6 -17°; C5-C6-C7-O8 -65°; C6-C7-O8-H31 -63°; O10-C11-C12-N13 35°; C12-N13-C14-C15 -130° | 1.18
4: C1-C2-C5-C6 -65°; C5-C6-C7-O8 -85°; C6-C7-O8-H31 -58°; O10-C11-C12-N13 -46°; C12-N13-C14-C15 131° | 1.69
5: C1-C2-C5-C6 171°; C5-C6-C7-O8 -84°; C6-C7-O8-H31 -60°; O10-C11-C12-N13 103°; C12-N13-C14-C15 -63° | 4.77

### C=C[C@H]1CCC(=O)[C@H](C(F)(F)F)C1

1: C1-C2-C3-C4 121°; C6-C8-C9-F10 57° | 0.00
2: C1-C2-C3-C4 -138°; C6-C8-C9-F10 178° | 1.30
3: C1-C2-C3-C4 -2°; C6-C8-C9-F10 177° | 1.86
4: C1-C2-C3-C4 12°; C6-C8-C9-F10 177° | 1.95
5: C1-C2-C3-C4 -121°; C6-C8-C9-F10 177° | 2.13

### C=C[C@H]1CCC(=O)[C@@H](C(F)(F)F)C1

1: C1-C2-C3-C4 118°; C6-C8-C9-F10 63° | 0.00
2: C1-C2-C3-C4 -122°; C6-C8-C9-F10 -178° | 1.45
3: C1-C2-C3-C4 -2°; C6-C8-C9-F10 -59° | 1.72
4: C1-C2-C3-C4 118°; C6-C8-C9-F10 59° | 13.18
5: C1-C2-C3-C4 -121°; C6-C8-C9-F10 59° | 15.23